## Reaction enthalpies from bond strengths, calculated (gas phase, 298.15 K, bond dissociation enthalpies in kJ/mol, ±2 kJ/mol)

C=CCN(C=O)CC(F)F + chloromethane, CCl -> methane, C + C=CC(Cl)N(C=O)CC(F)F
Broken: H-C in C=CCN(C=O)CC(F)F 350.9, C-Cl in chloromethane, CCl 349.7
Formed: H-C in methane, C 438.0, C-Cl in C=CC(Cl)N(C=O)CC(F)F 284.1
ΔH = 700.6 - 722.1 = -21.5 kJ/mol

CC#CCN(C)C=O + hydrogen, [H][H] -> N,N-dimethylformamide, CN(C)C=O + propyne, C#CC
Broken: C-C in CC#CCN(C)C=O 483.2, H-H in hydrogen, [H][H] 435.4
Formed: C-H in N,N-dimethylformamide, CN(C)C=O 390.8, C-H in propyne, C#CC 558.1
ΔH = 918.6 - 948.9 = -30.3 kJ/mol